# Conformers (computed, isolated molecules, atoms numbered as in the SMILES, hydrogens last, ±0.004 eV)

## CP(C)[C@@]1(F)[C@@H](OC(F)(F)F)NN[C@@H]1[C@@](C)(CN)CC=O

conformer: shape, energy above the lowest (eV)
1: C1-P2-C4-F5 -49°; C4-C6-O7-C8 -152°; C6-O7-C8-F9 65°; N13-C14-C15-C16 -171°; C14-C15-C17-N18 -58°; hydrogen bond N12-H···N18 2.17 Å, 0.000
2: C1-P2-C4-F5 -180°; C4-C6-O7-C8 -159°; C6-O7-C8-F9 -177°; N13-C14-C15-C16 161°; C14-C15-C17-N18 175°, 0.046
3: C1-P2-C4-F5 26°; C4-C6-O7-C8 -163°; C6-O7-C8-F9 -59°; N13-C14-C15-C16 -71°; C14-C15-C17-N18 165°, 0.071
4: C1-P2-C4-F5 168°; C4-C6-O7-C8 -147°; C6-O7-C8-F9 64°; N13-C14-C15-C16 65°; C14-C15-C17-N18 -180°; hydrogen bond N12-H···O21 2.24 Å, 0.080
5: C1-P2-C4-F5 -68°; C4-C6-O7-C8 -140°; C6-O7-C8-F9 -58°; N13-C14-C15-C16 -57°; C14-C15-C17-N18 -74°, 0.114

## CP(C)[C@@]1(F)[C@@H](OC(F)(F)F)NN[C@H]1[C@@](C)(CN)CC=O

1: C1-P2-C4-F5 44°; C4-C6-O7-C8 -157°; C6-O7-C8-F9 -178°; N13-C14-C15-C16 -170°; C14-C15-C17-N18 -178°, 0.000
2: C1-P2-C4-F5 31°; C4-C6-O7-C8 -165°; C6-O7-C8-F9 61°; N13-C14-C15-C16 -175°; C14-C15-C17-N18 179°, 0.066
3: C1-P2-C4-F5 33°; C4-C6-O7-C8 -165°; C6-O7-C8-F9 -177°; N13-C14-C15-C16 -168°; C14-C15-C17-N18 176°; hydrogen bond N13-H···O21 1.95 Å, 0.067
4: C1-P2-C4-F5 43°; C4-C6-O7-C8 -157°; C6-O7-C8-F9 -57°; N13-C14-C15-C16 -50°; C14-C15-C17-N18 -179°, 0.095
5: C1-P2-C4-F5 47°; C4-C6-O7-C8 -156°; C6-O7-C8-F9 -176°; N13-C14-C15-C16 38°; C14-C15-C17-N18 -94°, 0.110

## CP(C)[C@@]1(F)[C@H](OC(F)(F)F)NN[C@H]1[C@@](C)(CN)CC=O

1: C1-P2-C4-F5 35°; C4-C6-O7-C8 120°; C6-O7-C8-F9 -58°; N13-C14-C15-C16 52°; C14-C15-C17-N18 58°, 0.000
2: C1-P2-C4-F5 -57°; C4-C6-O7-C8 145°; C6-O7-C8-F9 176°; N13-C14-C15-C16 165°; C14-C15-C17-N18 61°; hydrogen bond N13-H···N18 2.27 Å, 0.047
3: C1-P2-C4-F5 -62°; C4-C6-O7-C8 118°; C6-O7-C8-F9 -57°; N13-C14-C15-C16 52°; C14-C15-C17-N18 171°, 0.067
4: C1-P2-C4-F5 -163°; C4-C6-O7-C8 122°; C6-O7-C8-F9 -179°; N13-C14-C15-C16 -179°; C14-C15-C17-N18 -50°, 0.110
5: C1-P2-C4-F5 37°; C4-C6-O7-C8 120°; C6-O7-C8-F9 -179°; N13-C14-C15-C16 51°; C14-C15-C17-N18 174°, 0.113

## CP(C)[C@]1(F)[C@@H](OC(F)(F)F)NN[C@H]1[C@@](C)(CN)CC=O

1: C1-P2-C4-F5 165°; C4-C6-O7-C8 -150°; C6-O7-C8-F9 -179°; N13-C14-C15-C16 173°; C14-C15-C17-N18 -61°; hydrogen bond N12-H···O21 2.14 Å, 0.000
2: C1-P2-C4-F5 -56°; C4-C6-O7-C8 -120°; C6-O7-C8-F9 178°; N13-C14-C15-C16 70°; C14-C15-C17-N18 65°; hydrogen bond N13-H···O21 2.06 Å, 0.078
3: C1-P2-C4-F5 59°; C4-C6-O7-C8 -117°; C6-O7-C8-F9 179°; N13-C14-C15-C16 59°; C14-C15-C17-N18 63°, 0.120
4: C1-P2-C4-F5 60°; C4-C6-O7-C8 -150°; C6-O7-C8-F9 -58°; N13-C14-C15-C16 50°; C14-C15-C17-N18 176°, 0.130
5: C1-P2-C4-F5 162°; C4-C6-O7-C8 -149°; C6-O7-C8-F9 65°; N13-C14-C15-C16 58°; C14-C15-C17-N18 57°, 0.156